Computed reaction enthalpies from bond strengths (isolated molecules, 298.15 K, bond dissociation enthalpies in kJ/mol, from a machine-learned potential, ±2 kJ/mol)

CC(C)c1ccc(CO)[nH]1 + hydrogen sulfide, S → CC(C)c1ccc(S)[nH]1 + methanol, CO
Broken: C-C in CC(C)c1ccc(CO)[nH]1 451.4, S-H in hydrogen sulfide, S 380.5
Formed: C-S in CC(C)c1ccc(S)[nH]1 400.2, C-H in methanol, CO 401.6
ΔH = 831.9 - 801.8 = 30.1 kJ/mol